# Bond dissociation enthalpies (computed, isolated molecules, 298.15 K, machine-learned potential, ±2 kJ/mol)

## NCc1cc2ccc(CO)cc2o1

bond: radicals formed, bond dissociation enthalpy (kJ/mol)
C-N: [NH2] (amino radical) + [CH2]c1cc2ccc(CO)cc2o1, 292.2
C-H: N[CH]c1cc2ccc(CO)cc2o1 + [H] (hydrogen atom), 333.2
C-O: [CH2]c1ccc2cc(CN)oc2c1 + [OH] (hydroxyl radical), 337.1
C-H: NCc1cc2ccc([CH]O)cc2o1 + [H] (hydrogen atom), 347.7
C-C: NCc1cc2cc[c]cc2o1 + [CH2]O, 416.1
N-H: [NH]Cc1cc2ccc(CO)cc2o1 + [H] (hydrogen atom), 422.4
C-C: [CH2]N + OCc1ccc2c[c]oc2c1, 439.7
O-H: NCc1cc2ccc(C[O])cc2o1 + [H] (hydrogen atom), 440.6
C-H: NCc1cc2[c]cc(CO)cc2o1 + [H] (hydrogen atom), 473.9
C-H: NCc1cc2c[c]c(CO)cc2o1 + [H] (hydrogen atom), 475.6
C-H: NCc1cc2ccc(CO)[c]c2o1 + [H] (hydrogen atom), 481.0
C-H: NCc1[c]c2ccc(CO)cc2o1 + [H] (hydrogen atom), 502.4

## CN1CCC(Cc2ccccc2)C1

C-C: CN1C[CH]CC1 + [CH2]c1ccccc1 (benzyl radical), 316.9
C-N: [CH3] (methyl radical) + c1ccc(CC2CC[N]C2)cc1, 324.6
C-H: CN1CCC([CH]c2ccccc2)C1 + [H] (hydrogen atom), 370.8
C-H: CN1[CH]C(Cc2ccccc2)CC1 + [H] (hydrogen atom), 379.7
C-H: CN1[CH]CC(Cc2ccccc2)C1 + [H] (hydrogen atom), 380.2
C-H: [CH2]N1CCC(Cc2ccccc2)C1 + [H] (hydrogen atom), 386.9
C-H: CN1CC[C](Cc2ccccc2)C1 + [H] (hydrogen atom), 403.5
C-H: CN1C[CH]C(Cc2ccccc2)C1 + [H] (hydrogen atom), 409.5
C-C: [CH2]C1CCN(C)C1 + [c]1ccccc1 (phenyl radical), 432.8
C-H: CN1CCC(Cc2[c]cccc2)C1 + [H] (hydrogen atom), 469.8
C-H: CN1CCC(Cc2c[c]ccc2)C1 + [H] (hydrogen atom), 470.2
C-H: CN1CCC(Cc2cc[c]cc2)C1 + [H] (hydrogen atom), 472.1